## Calculated enthalpies of isomers of C14H12O2 (isolated molecules, 298.15 K, machine-learned potential, ±0.011 eV)

isomer,relative enthalpy (eV)
O=C(/C=C/c1ccco1)Cc1ccccc1,0.000
O=C(/C=C\c1ccco1)Cc1ccccc1,0.249